A relaxed molecule, calculated positions (Å). Atoms in the order of the SMILES, hydrogens last

{"atoms": ["N", "C", "C", "C", "C", "N", "C", "C", "C", "H", "H", "H", "H", "H", "H", "H", "H", "H", "H", "H", "H", "H", "H"],
 "positions": [[-0.017, -0.696, 2.82], [1.107, -0.221, 1.994], [0.844, -0.509, 0.543], [-0.039, 0.156, -0.212], [-0.89, 1.279, 0.335], [-2.166, 0.849, 0.913], [-0.301, -0.189, -1.633], [0.683, -0.936, -2.48], [0.46, 0.534, -2.719], [-0.144, -1.69, 2.669], [0.204, -0.581, 3.802], [2.062, -0.673, 2.279], [1.2, 0.853, 2.162], [1.373, -1.351, 0.11], [-1.099, 1.99, -0.466], [-0.35, 1.822, 1.11], [-2.707, 0.347, 0.22], [-1.957, 0.196, 1.66], [-1.345, -0.367, -1.863], [1.621, -1.225, -2.032], [0.294, -1.631, -3.209], [1.241, 1.207, -2.396], [-0.074, 0.836, -3.606]]}

SMILES: NC/C=C(\CN)C1CC1